Computed isomers of C9H22O2Si (isolated molecules, 298.15 K, from a machine-learned potential, ±0.2 kcal/mol)

| isomer | ΔH relative to the lowest isomer listed (kcal/mol) |
| --- | --- |
| CC(C)[C@@H](O)[C@H](O)C[Si](C)(C)C | 0.0 |
| CC(C)[C@@H](O)[C@@H](O)C[Si](C)(C)C | 0.6 |